# Reaction enthalpies from bond strengths (computed, gas phase, 298.15 K, bond dissociation enthalpies in kJ/mol, from a machine-learned potential, ±2 kJ/mol)

CCCOCC(N)=O + CCl (chloromethane) → CCCCOCC(N)=O + Cl (hydrogen chloride)
Broken: C-H in CCCOCC(N)=O 424.8, C-Cl in CCl (chloromethane) 349.7
Formed: C-C in CCCCOCC(N)=O 374.5, H-Cl in Cl (hydrogen chloride) 431.1
ΔH = 774.5 - 805.6 = -31.1 kJ/mol